## Computed proton affinities of C1CCC2CC2CNC1 (isolated molecules, 298.15 K, from a machine-learned potential, ±2 kJ/mol)

{"ion_formed": "C1CCC2CC2C[NH2+]C1", "atom": "N", "proton_affinity_kj_per_mol": 967}